# Geometry and vibrations (computed, isolated molecules, Å, at the energy minimum)

## N#CC=C=Cc1cccs1, C8H5NS

15
C8H5NS
N -3.4401 -2.4192 -1.8839
C -2.3728 -2.4525 -1.4360
C -1.0426 -2.5192 -0.9084
C -0.6389 -1.7263 0.0567
C -0.2199 -0.9323 1.0107
C 0.3936 0.3701 0.7796
C 0.6055 1.0299 -0.4054
C 1.2336 2.2865 -0.2253
C 1.4881 2.5622 1.0905
S 0.9655 1.2968 2.1110
H -0.3783 -3.2559 -1.3421
H -0.3410 -1.2626 2.0364
H 0.3132 0.6250 -1.3626
H 1.4832 2.9587 -1.0308
H 1.9509 3.4388 1.5096

Harmonic vibrations (cm^-1): 30, 54, 118, 141, 267, 274, 335, 414, 450, 521, 582, 597, 612, 710, 760, 761, 802, 848, 873, 885, 923, 939, 1057, 1093, 1107, 1158, 1270, 1309, 1393, 1431, 1474, 1566, 2006, 2280, 3156, 3167, 3213, 3229, 3259
Zero-point energy: 2.794 eV
Entropy at 298.15 K (vibrations below 60 cm^-1 counted as 60): 402.9 J/(mol K)
Rotational constants (GHz): 3.342, 0.506, 0.465

## C=CC[C@H]1C[C@H]1N, C6H11N

18
C6H11N
C 2.0642 -0.6635 -0.8843
C 1.6841 -0.9803 0.3536
C 0.2784 -0.9306 0.8774
C -0.7523 -0.5664 -0.1543
C -2.0309 0.1095 0.2599
C -0.9909 0.8764 -0.5066
N -0.2446 1.8626 0.2265
H 3.1009 -0.7242 -1.1818
H 1.3501 -0.3409 -1.6299
H 2.4393 -1.3008 1.0634
H 0.2381 -0.2083 1.6944
H 0.0311 -1.9020 1.3150
H -0.8315 -1.2582 -0.9829
H -2.1266 0.3656 1.3050
H -2.9467 -0.1611 -0.2426
H -1.2158 1.0752 -1.5497
H 0.6726 1.9928 -0.1793
H -0.7195 2.7541 0.2163

Harmonic vibrations (cm^-1): 78, 133, 179, 249, 284, 323, 445, 483, 554, 618, 793, 805, 844, 867, 914, 931, 954, 993, 1028, 1045, 1069, 1088, 1142, 1161, 1175, 1247, 1267, 1276, 1326, 1346, 1417, 1441, 1452, 1471, 1503, 1657, 1689, 3028, 3076, 3101, 3143, 3144, 3153, 3158, 3238, 3239, 3507, 3595
Zero-point energy: 4.378 eV
Entropy at 298.15 K (vibrations below 60 cm^-1 counted as 60): 356.7 J/(mol K)
Rotational constants (GHz): 4.349, 1.960, 1.666

## N#CC#CCS, C4H3NS

9
C4H3NS
N -1.8246 1.2797 -3.2036
C -1.2298 0.9832 -2.2517
C -0.5222 0.6318 -1.1272
C 0.1028 0.3286 -0.1387
C 0.8478 -0.0713 1.0419
S -0.0621 -1.2497 2.0875
H 1.0337 0.7949 1.6750
H 1.8103 -0.4883 0.7556
H -0.1558 -2.2090 1.1612

Harmonic vibrations (cm^-1): 82, 129, 199, 224, 335, 432, 504, 510, 668, 741, 795, 1013, 1166, 1219, 1281, 1466, 2205, 2350, 2711, 3076, 3127
Zero-point energy: 1.502 eV
Entropy at 298.15 K (vibrations below 60 cm^-1 counted as 60): 345.2 J/(mol K)
Rotational constants (GHz): 14.586, 0.990, 0.937

## OC[C@H]1C[C@H]2SCN(C(F)(F)F)[C@H]2[C@@H](Nc2nnno2)C1, C10H14F3N5O2S

35
C10H14F3N5O2S
O 1.7016 3.8335 1.6268
C 2.0385 2.7900 0.7259
C 1.1122 1.6216 0.9930
C -0.3432 2.0104 0.7501
C -1.2994 0.8400 0.9612
S -2.9817 1.2417 0.4094
C -2.7193 0.4473 -1.2063
N -1.3019 0.0450 -1.2418
C -1.0290 -0.8192 -2.3086
F -1.3496 -2.1104 -2.0815
F -1.6898 -0.4433 -3.3989
F 0.2794 -0.8156 -2.6211
C -0.9218 -0.3803 0.1231
C 0.5482 -0.7267 0.3994
N 1.0186 -1.9593 -0.2156
C 0.5769 -3.1396 0.2379
N -0.1266 -3.3435 1.3294
N -0.2692 -4.7025 1.3606
N 0.2661 -5.2858 0.4046
O 0.8744 -4.2431 -0.4199
C 1.4954 0.4280 0.1217
H 2.2806 4.5787 1.4633
H 3.0773 2.4762 0.8672
H 1.9180 3.1183 -0.3125
H 1.2367 1.3387 2.0441
H -0.6282 2.8336 1.4026
H -0.4480 2.3619 -0.2790
H -1.3507 0.5562 2.0127
H -2.9242 1.1474 -2.0086
H -3.3862 -0.4140 -1.2885
H -1.5314 -1.2364 0.4320
H 0.5662 -0.9246 1.4739
H 1.3444 -1.9369 -1.1654
H 1.4517 0.7070 -0.9341
H 2.5142 0.1056 0.3426

Harmonic vibrations (cm^-1): 27, 45, 56, 62, 72, 94, 103, 140, 153, 171, 192, 205, 217, 241, 251, 273, 312, 325, 356, 392, 400, 428, 438, 448, 480, 532, 559, 582, 595, 614, 647, 665, 666, 714, 773, 792, 799, 809, 821, 888, 906, 928, 957, 973, 980, 1005, 1032, 1036, 1062, 1083, 1092, 1106, 1122, 1134, 1144, 1148, 1161, 1176, 1188, 1214, 1230, 1242, 1256, 1262, 1289, 1297, 1312, 1322, 1326, 1346, 1352, 1369, 1375, 1393, 1405, 1429, 1436, 1454, 1460, 1487, 1502, 1524, 1526, 1547, 1649, 2993, 3015, 3022, 3032, 3039, 3040, 3049, 3053, 3083, 3093, 3117, 3143, 3653, 3861
Zero-point energy: 7.239 eV
Entropy at 298.15 K (vibrations below 60 cm^-1 counted as 60): 592.6 J/(mol K)
Rotational constants (GHz): 0.366, 0.217, 0.181

## OC[C@H]1C[C@H]2SCN(C(F)(F)F)[C@@H]2[C@@H](Nc2nnno2)C1, C10H14F3N5O2S

35
C10H14F3N5O2S
O -0.0906 4.2801 -0.0877
C -0.9945 3.3697 0.5212
C -0.2701 2.0566 0.7351
C -1.1603 1.0729 1.4972
C -0.3849 -0.2163 1.6950
S -1.2794 -1.5547 2.5360
C -0.6543 -2.8174 1.3355
N 0.4089 -2.2103 0.5439
C 1.7048 -2.4499 1.0315
F 1.8990 -3.7524 1.2110
F 2.0112 -1.8524 2.2021
F 2.6256 -2.0199 0.1563
C -0.0198 -0.8178 0.3374
C 0.8891 0.1195 -0.4494
N 1.2780 -0.4160 -1.7534
C 0.3821 -0.8522 -2.6526
N -0.9194 -0.6682 -2.6590
N -1.3221 -1.2873 -3.8107
N -0.3908 -1.8029 -4.4513
O 0.8216 -1.5352 -3.6964
C 0.1815 1.4688 -0.6014
H -0.5502 5.1047 -0.2501
H -1.3421 3.7558 1.4841
H -1.8684 3.2032 -0.1178
H 0.6138 2.2686 1.3466
H -2.0727 0.8662 0.9306
H -1.4573 1.4949 2.4584
H 0.5215 -0.0023 2.2629
H -0.3025 -3.6940 1.8667
H -1.4655 -3.0908 0.6675
H -0.9479 -0.9087 -0.2333
H 1.8236 0.2730 0.0903
H 2.1684 -0.8794 -1.7998
H -0.6915 1.3326 -1.2438
H 0.8551 2.1616 -1.1025

Harmonic vibrations (cm^-1): 35, 45, 47, 65, 75, 99, 109, 129, 168, 185, 191, 203, 250, 260, 274, 292, 310, 338, 358, 380, 399, 438, 449, 462, 513, 520, 546, 558, 604, 615, 655, 665, 674, 686, 738, 772, 778, 807, 809, 884, 899, 908, 953, 978, 1002, 1021, 1039, 1045, 1074, 1088, 1099, 1116, 1124, 1135, 1138, 1151, 1162, 1169, 1192, 1216, 1231, 1238, 1258, 1264, 1299, 1302, 1306, 1316, 1322, 1342, 1354, 1378, 1386, 1393, 1404, 1420, 1449, 1459, 1460, 1495, 1510, 1513, 1526, 1547, 1647, 2997, 3014, 3031, 3043, 3047, 3054, 3066, 3085, 3089, 3098, 3120, 3175, 3644, 3861
Zero-point energy: 7.256 eV
Entropy at 298.15 K (vibrations below 60 cm^-1 counted as 60): 587.5 J/(mol K)
Rotational constants (GHz): 0.289, 0.272, 0.180